Dissociation curves, calculated (isolated molecules, molecules kept rigid in the shapes that they have in contact, zero with the same shapes far apart, machine-learned potential, ±0.1 kcal/mol)

C/C(C=O)=N/O and COC, H···O

distance (Å)	interaction energy (kcal/mol)
1.34	-1.5
1.54	-8.3
1.74	-9.7
1.94	-9.0
2.14	-7.6
2.44	-5.5
2.74	-3.9
3.24	-2.2
3.74	-1.3
4.74	-0.6
5.74	-0.3
7.74	-0.1

C[C@@H](O)CC#N and O=c1cc[nH]c(=O)[nH]1, H···O

distance (Å)	interaction energy (kcal/mol)
1.42	-8.2
1.62	-15.8
1.82	-17.5
2.02	-16.6
2.22	-14.6
2.52	-11.4
2.82	-8.6
3.32	-5.5
3.82	-3.6
4.82	-1.7
5.82	-1.0
7.82	-0.4

CC(=O)N(C)C and CF, C···F

distance (Å)	interaction energy (kcal/mol)
2.60	-2.5
2.80	-4.6
3.00	-5.1
3.20	-4.8
3.40	-4.3
3.70	-3.4
4.00	-2.7
4.50	-1.8
5.00	-1.2
6.00	-0.6
7.00	-0.4
9.00	-0.2

C[C@@](N)(O)S and CN(C)C, H···N

distance (Å)	interaction energy (kcal/mol)
1.73	-2.6
1.93	-5.8
2.13	-6.5
2.33	-6.1
2.53	-5.3
2.83	-4.0
3.13	-2.9
3.63	-1.7
4.13	-1.0
5.13	-0.4
6.13	-0.2
8.13	-0.1

F[C@@H]1CCO1 and c1cc[nH]c1, C···N

distance (Å)	interaction energy (kcal/mol)
2.84	-3.9
3.04	-6.6
3.24	-7.2
3.44	-6.8
3.64	-6.1
3.94	-4.8
4.24	-3.8
4.74	-2.4
5.24	-1.6
6.24	-0.7
7.24	-0.4
9.24	-0.1

OCO and Cl, O···Cl

distance (Å)	interaction energy (kcal/mol)
2.69	-2.1
2.89	-6.2
3.09	-7.1
3.29	-6.6
3.49	-5.6
3.79	-4.0
4.09	-2.7
4.59	-1.4
5.09	-0.7
6.09	-0.1
7.09	0.0
9.09	0.0